**Electron affinities of radicals, calculated (isolated molecules, 298.15 K, machine-learned potential, ±0.02 eV)**

| radical | anion | electron affinity (eV) |
| --- | --- | --- |
| [O]CCN1CCN=N1 | [O-]CCN1CCN=N1 | 2.290 |